Bonds broken and formed (computed, isolated molecules, 298.15 K, bond dissociation enthalpies in kJ/mol, machine-learned potential, ±2 kJ/mol):

NCc1ncc(C=O)cn1 + chloromethane, CCl → Cc1ncc(C=O)cn1 + NCCl; broken C-C in NCc1ncc(C=O)cn1 400.4, C-Cl in chloromethane, CCl 349.7; formed C-C in Cc1ncc(C=O)cn1 434.2, C-Cl in NCCl 342.8; ΔH 750.1 - 777.0 = -26.9 kJ/mol